Reaction enthalpies from bond strengths (calculated, isolated molecules, 298.15 K, bond dissociation enthalpies in kJ/mol, ±2 kJ/mol)

N#Cc1nc(F)c[nH]1 + ClCl → Cl + N#Cc1nc(F)c(Cl)[nH]1
Broken: H-C in N#Cc1nc(F)c[nH]1 514.5, Cl-Cl in ClCl 242.0
Formed: H-Cl in Cl 431.1, C-Cl in N#Cc1nc(F)c(Cl)[nH]1 423.0
ΔH = 756.5 - 854.1 = -97.6 kJ/mol